**Calculated tautomeric equilibria (isolated molecules, 298.15 K, machine-learned potential, ±0.4 kcal/mol)**

{"tautomer_a": "O=C(O)CC=NCBr", "tautomer_b": "OC(O)=CC=NCBr", "delta_h_a_to_b_kcal_per_mol": 5.2, "delta_g_a_to_b_kcal_per_mol": 6.4}
{"tautomer_a": "O=C(O)CC=NCBr", "tautomer_b": "O=C(O)C=CNCBr", "delta_h_a_to_b_kcal_per_mol": -9.4, "delta_g_a_to_b_kcal_per_mol": -8.5}
{"tautomer_a": "O=C(O)CC=NCCO", "tautomer_b": "O=C(O)C=CNCCO", "delta_h_a_to_b_kcal_per_mol": -6.2, "delta_g_a_to_b_kcal_per_mol": -5.7}
{"tautomer_a": "O=C(O)CC=NCCO", "tautomer_b": "OCCN=CC=C(O)O", "delta_h_a_to_b_kcal_per_mol": 7.8, "delta_g_a_to_b_kcal_per_mol": 8.6}
{"tautomer_a": "O=[N+]([O-])CN=CCCO", "tautomer_b": "[O-][N+](O)=CN=CCCO", "delta_h_a_to_b_kcal_per_mol": 8.5, "delta_g_a_to_b_kcal_per_mol": 8.6}
{"tautomer_a": "O=[N+]([O-])CN=CCO", "tautomer_b": "[O-][N+](O)=CN=CCO", "delta_h_a_to_b_kcal_per_mol": 7.7, "delta_g_a_to_b_kcal_per_mol": 7.9}
{"tautomer_a": "SC=NCCl", "tautomer_b": "S=CNCCl", "delta_h_a_to_b_kcal_per_mol": -8.4, "delta_g_a_to_b_kcal_per_mol": -8.2}
{"tautomer_a": "CC(=O)CC=NN", "tautomer_b": "CC(O)=CC=NN", "delta_h_a_to_b_kcal_per_mol": 0.0, "delta_g_a_to_b_kcal_per_mol": 0.5}
{"tautomer_a": "CC(=O)CC=NN", "tautomer_b": "CC(=O)C=CNN", "delta_h_a_to_b_kcal_per_mol": 1.4, "delta_g_a_to_b_kcal_per_mol": 0.5}
{"tautomer_a": "CC(=O)CC=NN", "tautomer_b": "C=C(O)CC=NN", "delta_h_a_to_b_kcal_per_mol": 11.5, "delta_g_a_to_b_kcal_per_mol": 11.4}
{"tautomer_a": "CC(=O)CC=NN", "tautomer_b": "C=C(O)C=CNN", "delta_h_a_to_b_kcal_per_mol": 18.2, "delta_g_a_to_b_kcal_per_mol": 18.3}